## Calculated enthalpies of homolysis (gas phase, 298.15 K, ±0.02 eV)

### C#CCC(C)OC

bond	radicals formed	enthalpy of homolysis (eV)
C-H	[C]#CCC(C)OC + [H]	5.778
C-C	[C]#C + [CH2]C(C)OC	5.484
C-H	C#CCC([CH2])OC + [H]	4.438
C-H	C#CC[C](C)OC + [H]	4.154
C-H	C#CCC(C)O[CH2] + [H]	4.145
C-H	C#C[CH]C(C)OC + [H]	3.870
C-C	C#CC[CH]OC + [CH3]	3.785
C-O	C#CC[CH]C + C[O]	3.774
C-O	C#CCC(C)[O] + [CH3]	3.640
C-C	C#C[CH2] + C[CH]OC	3.244

### CC(=O)Oc1nc(C(C)C)c[nH]1

bond	radicals formed	enthalpy of homolysis (eV)
C-H	CC(=O)Oc1nc(C(C)C)[c][nH]1 + [H]	5.216
C-C	CC(=O)Oc1n[c]c[nH]1 + C[CH]C	4.699
C-O	CC([O])=O + CC(C)c1c[nH][c]n1	4.595
C-H	[CH2]C(C)c1c[nH]c(OC(C)=O)n1 + [H]	4.421
C-H	[CH2]C(=O)Oc1nc(C(C)C)c[nH]1 + [H]	4.249
C-C	[CH3] + CC(C)c1c[nH]c(O[C]=O)n1	4.171
N-H	CC(=O)OC1=NC(C(C)C)=C[N]1 + [H]	3.981
C-H	C[C](C)c1c[nH]c(OC(C)=O)n1 + [H]	3.750
C-C	C[CH]c1c[nH]c(OC(C)=O)n1 + [CH3]	3.375
C-O	C[C]=O + CC(C)c1c[nH]c([O])n1	2.760